**Reaction energies (calculated, gas phase, 298.15 K, ±0.7 kcal/mol)**

| reaction | heat of reaction (kcal/mol) | Gibbs energy of reaction (kcal/mol) | log10 K |
| --- | --- | --- | --- |
| COC(=O)CN(C)C(=O)CS + methane, C ⇌ CCN(C)C(=O)CS + methyl formate, COC=O | 8.5 | 5.8 | -4.3 |
| COC(=O)CN(C)C(=O)CS + chlorine, ClCl ⇌ COC(=O)C(Cl)N(C)C(=O)CS + hydrogen chloride, Cl | -25.1 | -24.4 | 17.9 |
| COC(=O)CN(C)C(=O)CS + chlorine, ClCl ⇌ CN(CC(=O)OCCl)C(=O)CS + hydrogen chloride, Cl | -27.9 | -26.9 | 19.7 |
| COC(=O)CN(C)C(=O)CS + water, O ⇌ CN(CC(=O)O)C(=O)CS + methanol, CO | 5.4 | 4.4 | -3.2 |
| C=CCCC(C=C)C1CO1 + bromine, BrBr ⇌ C=CC(CCC(Br)CBr)C1CO1 | -30.3 | -17.9 | 13.1 |
| C=CCCC(C=C)C1CO1 + methane, C ⇌ propene, C=CC + C=CCCCC1CO1 | 3.5 | 1.5 | -1.1 |
| C=CCCC(C=C)C1CO1 + 1,3-butadiene, C=CC=C ⇌ C=CC(CCC1CC=CCC1)C1CO1 | -39.5 | -24.3 | 17.8 |
| C=CCCC(C=C)C1CO1 + hydrogen bromide, Br ⇌ C=CCCC(C(C)Br)C1CO1 | -19.7 | -8.3 | 6.1 |
| C=CC(O)C(=O)OCC(C)(C)C + water, O ⇌ C=CC(O)C(=O)O + CC(C)(C)CO | 5.7 | 3.6 | -2.7 |
| C=CC(O)C(=O)OCC(C)(C)C + chlorine, ClCl ⇌ C=CC(O)(Cl)C(=O)OCC(C)(C)C + hydrogen chloride, Cl | -31.3 | -30.6 | 22.4 |
| C=CC(O)C(=O)OCC(C)(C)C + water, O ⇌ CC(O)C(O)C(=O)OCC(C)(C)C | -15.5 | -3.9 | 2.8 |
| C=CC(O)C(=O)OCC(C)(C)C + water, O ⇌ CC(C)(C)COC(=O)C(O)CCO | -10.8 | 0.7 | -0.5 |
| C#Cc1cnccc1Br + chlorine, ClCl ⇌ C#Cc1cncc(Cl)c1Br + hydrogen chloride, Cl | -26.3 | -25.7 | 18.8 |
| C#Cc1cnccc1Br + hydrogen chloride, Cl ⇌ C#Cc1cnccc1Cl + hydrogen bromide, Br | 1.0 | 0.9 | -0.7 |
| C#Cc1cnccc1Br + chlorine, ClCl ⇌ C#Cc1cnc(Cl)cc1Br + hydrogen chloride, Cl | -29.9 | -29.4 | 21.6 |
| C#Cc1cnccc1Br + hydrogen, [H][H] ⇌ C=Cc1cnccc1Br | -41.6 | -32.6 | 23.9 |
| O=C(Br)C=CCO + hydrogen chloride, Cl ⇌ O=C(Br)C(Cl)CCO | -10.1 | 0.7 | -0.5 |
| O=C(Br)C=CCO + chlorine, ClCl ⇌ O=C(Br)C=CC(O)Cl + hydrogen chloride, Cl | -31.3 | -30.5 | 22.3 |
| O=C(Br)C=CCO + hydrogen chloride, Cl ⇌ O=C(Cl)C=CCO + hydrogen bromide, Br | 1.0 | 1.0 | -0.7 |
| O=C(Br)C=CCO + water, O ⇌ O=C(Br)C(O)CCO | -10.1 | 1.9 | -1.4 |
| CCC1CC(OC(C)=O)CCC1=O + chlorine, ClCl ⇌ CC(=O)OC1CCC(=O)C(CCCl)C1 + hydrogen chloride, Cl | -28.7 | -28.2 | 20.6 |
| CCC1CC(OC(C)=O)CCC1=O + chlorine, ClCl ⇌ CC(=O)OC1CCC(=O)C(C(C)Cl)C1 + hydrogen chloride, Cl | -31.0 | -30.1 | 22.1 |
| CCC1CC(OC(C)=O)CCC1=O + methane, C ⇌ ethane, CC + CC(=O)OC1CCC(=O)C(C)C1 | 2.4 | 1.3 | -0.9 |
| CCC1CC(OC(C)=O)CCC1=O + hydroxylamine, NO ⇌ CCC1CC(OC(C)=O)CCC1=NO + water, O | -10.3 | -8.6 | 6.3 |
| Cc1ccc(C2C=CCOO2)cc1 + hydrogen bromide, Br ⇌ Cc1ccc(C2CC(Br)COO2)cc1 | -17.7 | -6.5 | 4.7 |
| Cc1ccc(C2C=CCOO2)cc1 + chlorine, ClCl ⇌ Cc1ccc(C2C=CCOO2)cc1Cl + hydrogen chloride, Cl | -30.2 | -29.0 | 21.2 |
| Cc1ccc(C2C=CCOO2)cc1 + hydrogen chloride, Cl ⇌ Cc1ccc(C2OOCCC2Cl)cc1 | -16.4 | -5.3 | 3.9 |
| Cc1ccc(C2C=CCOO2)cc1 + chlorine, ClCl ⇌ ClCc1ccc(C2C=CCOO2)cc1 + hydrogen chloride, Cl | -27.1 | -26.0 | 19.0 |
| CSc1cccc2cc[nH]c12 + chlorine, ClCl ⇌ CSc1c(Cl)ccc2cc[nH]c12 + hydrogen chloride, Cl | -29.0 | -28.2 | 20.7 |
| CSc1cccc2cc[nH]c12 + nitric acid, O[N+](=O)[O-] ⇌ CSc1ccc([N+](=O)[O-])c2cc[nH]c12 + water, O | -30.8 | -29.3 | 21.5 |
| CSc1cccc2cc[nH]c12 + chlorine, ClCl ⇌ ClCSc1cccc2cc[nH]c12 + hydrogen chloride, Cl | -28.0 | -27.0 | 19.8 |
| CSc1cccc2cc[nH]c12 + hydrogen peroxide, OO ⇌ CS(=O)c1cccc2cc[nH]c12 + water, O | -53.5 | -51.4 | 37.7 |